Enthalpies of homolysis (calculated, isolated molecules, 298.15 K, machine-learned potential, ±0.02 eV):

c1ccc(C2CS2)cc1

bond  radicals formed                          enthalpy of homolysis (eV)
C-C   [c]1ccccc1 (phenyl radical) + [CH]1CS1   4.517
C-H   [c]1ccc(C2CS2)cc1 + [H] (hydrogen atom)  4.897
C-H   [c]1cccc(C2CS2)c1 + [H] (hydrogen atom)  4.885
C-H   [c]1ccccc1C1CS1 + [H] (hydrogen atom)    4.888
C-H   c1ccc([C]2CS2)cc1 + [H] (hydrogen atom)  3.959
C-H   [CH]1SC1c1ccccc1 + [H] (hydrogen atom)   4.272

c1coc(C2CS2)c1

bond  radicals formed                         enthalpy of homolysis (eV)
C-C   [c]1ccco1 + [CH]1CS1                    4.931
C-H   [c]1coc(C2CS2)c1 + [H] (hydrogen atom)  5.221
C-H   [c]1ccc(C2CS2)o1 + [H] (hydrogen atom)  5.220
C-H   c1coc([C]2CS2)c1 + [H] (hydrogen atom)  4.005
C-H   [CH]1SC1c1ccco1 + [H] (hydrogen atom)   4.355
C-H   [c]1ccoc1C1CS1 + [H] (hydrogen atom)    5.215

C#CCC1CSCS1

bond  radicals formed                       enthalpy of homolysis (eV)
C-C   [C]#C + [CH2]C1CSCS1                  5.388
C-C   C#C[CH2] + [CH]1CSCS1                 3.072
C-H   [C]#CCC1CSCS1 + [H] (hydrogen atom)   5.783
C-H   C#C[CH]C1CSCS1 + [H] (hydrogen atom)  3.870
C-H   C#CC[C]1CSCS1 + [H] (hydrogen atom)   4.027
C-H   C#CCC1[CH]SCS1 + [H] (hydrogen atom)  4.003
C-H   C#CCC1CS[CH]S1 + [H] (hydrogen atom)  3.744

C1SCC(C2CC2)S1

bond  radicals formed                          enthalpy of homolysis (eV)
C-C   [CH]1CSCS1 + [CH]1CC1                    3.934
C-H   [CH]1SCC(C2CC2)S1 + [H] (hydrogen atom)  3.751
C-H   [CH]1SCSC1C1CC1 + [H] (hydrogen atom)    3.962
C-H   C1SC[C](C2CC2)S1 + [H] (hydrogen atom)   3.925
C-H   C1SCC([C]2CC2)S1 + [H] (hydrogen atom)   4.566
C-H   [CH]1CC1C1CSCS1 + [H] (hydrogen atom)    4.719

C=C(C)C1CSCS1

bond  radicals formed                          enthalpy of homolysis (eV)
C-C   C=[C]C1CSCS1 + [CH3] (methyl radical)    4.308
C-C   C=[C]C + [CH]1CSCS1                      3.926
C-H   [CH]=C(C)C1CSCS1 + [H] (hydrogen atom)   4.839
C-H   [CH2]C(=C)C1CSCS1 + [H] (hydrogen atom)  3.890
C-H   C=C(C)[C]1CSCS1 + [H] (hydrogen atom)    3.485
C-H   C=C(C)C1[CH]SCS1 + [H] (hydrogen atom)   3.938
C-H   C=C(C)C1CS[CH]S1 + [H] (hydrogen atom)   3.798